## Calculated tautomeric equilibria (isolated molecules, 298.15 K, from a machine-learned potential, ±2 kJ/mol)

tautomer A: tautomer B; ΔH (A to B) (kJ/mol); ΔG (A to B) (kJ/mol)
COC(=O)c1c[nH]c(O)n1: COC(=O)C1C=NC(O)=N1; 69; 69
COC(=O)c1c[nH]c(O)n1: COC(=O)c1cnc(O)[nH]1; -13; -13
COC(=O)c1c[nH]c(O)n1: COC(=O)C1C=NC(=O)N1; 20; 19
COC(=O)c1c[nH]c(O)n1: COC(=O)c1c[nH]c(=O)[nH]1; -45; -45
COC(=O)c1nc2ccc(F)cc2[nH]1: COC(=O)c1nc2cc(F)ccc2[nH]1; 1; 1
COC(=O)c1nc2ccc(F)cc2[nH]1: COC(=O)C1N=c2ccc(F)cc2=N1; 142; 141
COC(=O)c1nc2ccc(F)cc2[nH]1: COC(O)=C1N=c2ccc(F)cc2=N1; 115; 117
Nc1ccnc(-c2ccccc2)c1: N=c1cc[nH]c(-c2ccccc2)c1; 68; 67